Conformers, computed (gas phase, atoms numbered as in the SMILES, hydrogens last, ±0.1 kcal/mol)

**N#Cc1ccc(N(C(=O)O)c2ccncc2)cc1**

| conformer | shape | relative energy (kcal/mol) |
| --- | --- | --- |
| 1 | C5-C6-N7-C8 -118°; C6-N7-C8-O9 -176°; N7-C8-O10-H21 -180°; C6-N7-C11-C12 30° | 0.00 |
| 2 | C5-C6-N7-C8 -140°; C6-N7-C8-O9 4°; N7-C8-O10-H21 179°; C6-N7-C11-C12 53° | 0.19 |
| 3 | C5-C6-N7-C8 -140°; C6-N7-C8-O9 9°; N7-C8-O10-H21 3°; C6-N7-C11-C12 -127° | 4.89 |

**N#Cc1ccc(N(CC(=O)O)C(=O)O)cc1**

| conformer | shape | relative energy (kcal/mol) |
| --- | --- | --- |
| 1 | C5-C6-N7-C8 -132°; C6-N7-C8-C9 -97°; N7-C8-C9-O10 14°; C8-C9-O11-H21 -179°; C6-N7-C12-O13 175° | 0.00 |
| 2 | C5-C6-N7-C8 -105°; C6-N7-C8-C9 82°; N7-C8-C9-O10 0°; C8-C9-O11-H21 -179°; C6-N7-C12-O13 -169° | 0.19 |
| 3 | C5-C6-N7-C8 34°; C6-N7-C8-C9 -96°; N7-C8-C9-O10 8°; C8-C9-O11-H21 -179°; C6-N7-C12-O13 -5° | 0.47 |
| 4 | C5-C6-N7-C8 -135°; C6-N7-C8-C9 -97°; N7-C8-C9-O10 113°; C8-C9-O11-H21 2°; C6-N7-C12-O13 173°; hydrogen bond O11-H···O13 1.80 Å | 1.11 |

**N#Cc1ccc(N(F)C(=O)O)cc1**

| conformer | shape | relative energy (kcal/mol) |
| --- | --- | --- |
| 1 | C5-C6-N7-F8 -5°; C6-N7-C9-O10 32°; N7-C9-O11-H16 -176° | 0.00 |
| 2 | C5-C6-N7-F8 -171°; C6-N7-C9-O10 -37°; N7-C9-O11-H16 -7° | 1.22 |
| 3 | C5-C6-N7-F8 -1°; C6-N7-C9-O10 180°; N7-C9-O11-H16 -180° | 3.35 |

**NC(=O)N(C(=O)O)[N+](=O)[O-]**

| conformer | shape | relative energy (kcal/mol) |
| --- | --- | --- |
| 1 | H11-N1-C2-O3 -6°; N1-C2-N4-C5 -171°; C2-N4-C5-O6 169°; N4-C5-O7-H13 1°; C2-N4-N8-O9 -55°; hydrogen bond N1-H···O9 2.02 Å; hydrogen bond O7-H···O3 1.63 Å | 0.00 |
| 2 | H11-N1-C2-O3 -12°; N1-C2-N4-C5 -35°; C2-N4-C5-O6 23°; N4-C5-O7-H13 10°; C2-N4-N8-O9 -44°; hydrogen bond N1-H···O6 1.91 Å; hydrogen bond O7-H···O10 1.68 Å | 2.42 |
| 3 | H11-N1-C2-O3 4°; N1-C2-N4-C5 173°; C2-N4-C5-O6 -87°; N4-C5-O7-H13 -179°; C2-N4-N8-O9 174°; hydrogen bond N1-H···O10 1.94 Å | 4.19 |

**NC(=O)N(C(=O)O)c1ccc(N)cc1**

| conformer | shape | relative energy (kcal/mol) |
| --- | --- | --- |
| 1 | H15-N1-C2-O3 179°; N1-C2-N4-C5 -180°; C2-N4-C5-O6 -180°; N4-C5-O7-H17 0°; C2-N4-C8-C9 -92°; hydrogen bond O7-H···O3 1.60 Å | 0.00 |
| 2 | H15-N1-C2-O3 178°; N1-C2-N4-C5 2°; C2-N4-C5-O6 0°; N4-C5-O7-H17 -180°; C2-N4-C8-C9 -87°; hydrogen bond N1-H···O6 1.87 Å | 2.88 |
| 3 | H15-N1-C2-O3 -180°; N1-C2-N4-C5 -1°; C2-N4-C5-O6 0°; N4-C5-O7-H17 0°; C2-N4-C8-C9 -87°; hydrogen bond N1-H···O6 1.86 Å | 4.03 |
| 4 | H15-N1-C2-O3 1°; N1-C2-N4-C5 1°; C2-N4-C5-O6 180°; N4-C5-O7-H17 180°; C2-N4-C8-C9 -85° | 7.85 |

**NC(=O)N(C(=O)O)c1ccccc1**

| conformer | shape | relative energy (kcal/mol) |
| --- | --- | --- |
| 1 | H14-N1-C2-O3 4°; N1-C2-N4-C5 180°; C2-N4-C5-O6 -180°; N4-C5-O7-H16 0°; C2-N4-C8-C9 92°; hydrogen bond O7-H···O3 1.61 Å | 0.00 |
| 2 | H14-N1-C2-O3 -3°; N1-C2-N4-C5 -2°; C2-N4-C5-O6 0°; N4-C5-O7-H16 180°; C2-N4-C8-C9 -91°; hydrogen bond N1-H···O6 1.87 Å | 2.19 |
| 3 | H14-N1-C2-O3 -179°; N1-C2-N4-C5 0°; C2-N4-C5-O6 -1°; N4-C5-O7-H16 0°; C2-N4-C8-C9 95°; hydrogen bond N1-H···O6 1.86 Å | 4.19 |